**Computed reaction enthalpies from bond strengths (gas phase, 298.15 K, bond dissociation enthalpies in kcal/mol, machine-learned potential, ±0.6 kcal/mol)**

NC(=O)c1ccc2cc(C=O)oc2c1 + hydrogen peroxide, OO → formic acid, O=CO + NC(=O)c1ccc2cc(O)oc2c1; broken C-C in NC(=O)c1ccc2cc(C=O)oc2c1 104.8, O-O in hydrogen peroxide, OO 50.1; formed C-O in formic acid, O=CO 109.2, C-O in NC(=O)c1ccc2cc(O)oc2c1 120.2; ΔH 154.9 - 229.4 = -74.5 kcal/mol